# Conformers (calculated, isolated molecules, atoms numbered as in the SMILES, hydrogens last, ±0.1 kcal/mol)

## CO[C@@H]1[C@@H]2NCCC[C@@H]2[C@@H]1C(=O)Nc1nncc2nsnc12

conformer: shape | ΔE (kcal/mol)
1: C1-O2-C3-C4 -69°; C9-C10-C11-O12 69°; C10-C11-N13-C14 -169°; C11-N13-C14-N15 131°; hydrogen bond N13-H···O2 1.88 Å | 0.00
2: C1-O2-C3-C4 -78°; C9-C10-C11-O12 2°; C10-C11-N13-C14 6°; C11-N13-C14-N15 -12° | 1.22
3: C1-O2-C3-C4 -95°; C9-C10-C11-O12 23°; C10-C11-N13-C14 -7°; C11-N13-C14-N15 -19°; hydrogen bond N5-H···O2 2.28 Å | 2.45
4: C1-O2-C3-C4 -88°; C9-C10-C11-O12 62°; C10-C11-N13-C14 -180°; C11-N13-C14-N15 18°; hydrogen bond N13-H···O2 1.85 Å | 3.01

## CO[C@@H]1[C@@H]2NCCC[C@@H]2[C@H]1C(=O)Nc1nncc2nsnc12

1: C1-O2-C3-C4 178°; C9-C10-C11-O12 86°; C10-C11-N13-C14 -2°; C11-N13-C14-N15 -1° | 0.00
2: C1-O2-C3-C4 179°; C9-C10-C11-O12 78°; C10-C11-N13-C14 6°; C11-N13-C14-N15 5° | 0.05
3: C1-O2-C3-C4 172°; C9-C10-C11-O12 42°; C10-C11-N13-C14 -6°; C11-N13-C14-N15 -8° | 1.00
4: C1-O2-C3-C4 -81°; C9-C10-C11-O12 83°; C10-C11-N13-C14 0°; C11-N13-C14-N15 7° | 1.20
5: C1-O2-C3-C4 -180°; C9-C10-C11-O12 31°; C10-C11-N13-C14 -6°; C11-N13-C14-N15 -7°; hydrogen bond N5-H···O2 2.18 Å | 1.44